**(CdO)15 clusters by shape (from a machine-learned potential, ±1.7 kJ/mol), calculated**

| shape | neighbours per atom | length × width × height (Å) | energy above the lowest of the shapes tried (kJ/mol) |
| --- | --- | --- | --- |
| stack of 5 rings of 6 atoms | 3.6 | 8.7 × 4.6 × 4.1 | 0 |
| block of 2 × 3 × 5 atoms | 3.9 | 8.8 × 4.8 × 2.5 | 49 |
| stack of 3 rings of 10 atoms | 3.3 | 7.0 × 6.9 × 4.5 | 69 |

Lowest (Å):
Cd (1.88, -0.03, -0.02); O (1.13, 1.94, -0.07); Cd (-0.95, 1.62, -0.03); O (-2.28, -0.01, -0.06); Cd (-0.96, -1.65, -0.01); O (1.12, -1.99, -0.05); O (2.23, -0.02, 2.15); Cd (1.15, 1.98, 2.14); O (-1.13, 1.94, 2.13); Cd (-2.32, 0.00, 2.15); O (-1.14, -1.94, 2.15); Cd (1.13, -2.01, 2.16); Cd (2.21, -0.01, 4.28); O (1.17, 2.05, 4.27); Cd (-1.12, 1.93, 4.27); O (-2.38, 0.02, 4.28); Cd (-1.13, -1.91, 4.29); O (1.16, -2.05, 4.29); O (2.23, 0.01, 6.42); Cd (1.14, 2.01, 6.40); O (-1.13, 1.97, 6.40); Cd (-2.33, 0.03, 6.40); O (-1.15, -1.92, 6.42); Cd (1.13, -1.99, 6.42); Cd (1.87, 0.02, 8.58); O (1.12, 1.99, 8.61); Cd (-0.96, 1.67, 8.57); O (-2.29, 0.04, 8.61); Cd (-0.97, -1.60, 8.58); O (1.10, -1.94, 8.63)